## Reaction thermochemistry (computed, gas phase, 298.15 K, ±3 kJ/mol)

reaction,heat of reaction (kJ/mol),ΔG (kJ/mol)
CC(C)c1ccc2nc(F)[nH]c2c1 + C -> CCC + Cc1ccc2nc(F)[nH]c2c1,16.4,5.8